Deprotonation enthalpies, calculated (isolated molecules, 298.15 K, from a machine-learned potential, ±2 kJ/mol)

CN(C)C=CN:

ion formed: atom | deprotonation enthalpy (kJ/mol)
CN(C)C=C[NH-]: N | 1577.7

CN(C)C=CP(=O)(O)O:

CN(C)C=CP(=O)([O-])O: O | 1407.3

CN(C)C=Cc1ccc(N)cc1:

CN(C)C=Cc1ccc([NH-])cc1: N | 1527.3